# Computed isomers (gas phase, 298.15 K)

## C13H21N3O2 (±0.3 kcal/mol)

| isomer | ΔH relative to the lowest isomer listed (kcal/mol) |
| --- | --- |
| CCO[C@]1(C)CCCC[C@H]1NC(=O)c1cc[nH]n1 | 2.1 |
| CCO[C@]1(C)CCCC[C@@H]1NC(=O)c1cc[nH]n1 | 0.0 |

## C9H17FN2O4S2 (±0.3 kcal/mol)

| isomer | ΔH relative to the lowest isomer listed (kcal/mol) |
| --- | --- |
| C[C@]12CC[C@H](S(C)(=O)=O)[C@@H]1NC[C@@]2(F)S(N)(=O)=O | 15.3 |
| C[C@]12CC[C@H](S(C)(=O)=O)[C@H]1NC[C@]2(F)S(N)(=O)=O | 1.9 |
| C[C@]12CC[C@@H](S(C)(=O)=O)[C@H]1NC[C@]2(F)S(N)(=O)=O | 1.3 |
| C[C@]12CC[C@H](S(C)(=O)=O)[C@H]1NC[C@@]2(F)S(N)(=O)=O | 0.0 |

## C11H16N2O (±0.6 kcal/mol)

| isomer | ΔH relative to the lowest isomer listed (kcal/mol) |
| --- | --- |
| O[C@H](c1ccncn1)C1CCCCC1 | 21.0 |
| CC(C)(CNC(N)=O)c1ccccc1 | 0.0 |

## C19H28N2O2 (±1 kcal/mol)

| isomer | ΔH relative to the lowest isomer listed (kcal/mol) |
| --- | --- |
| CN(C)c1c(/C=N/O)ccc2c1[C@](C)(CCOC1CC1)CCC2 | 102.0 |
| Nc1cccc(/C=C/[C@H]2CCCN[C@@H]3CO[C@@H](CCO)C[C@H]23)c1 | 44.7 |
| CC(=O)c1cccc2c1C[C@H](CN)[C@H]2NCC1(CCO)CCC1 | 44.2 |
| C[C@H]1CO[C@H]2CCCCC[C@]12C(=O)N[C@@H]1[C@@H]2C[C@@H]2CC[C@H]1C#N | 34.7 |
| COc1ccccc1C(=O)N[C@H]1CC[C@@H]2CNCCCC[C@@H]2C1 | 25.6 |
| CN(C)[C@]1(C)C[C@H]2OCCC[C@@H]2[C@@H](NC(=O)c2ccccc2)C1 | 20.0 |
| CC(C)(C)N[C@H]1CC[C@H](C(=O)Oc2ccncc2)[C@H]2CCC[C@@H]21 | 17.2 |
| O=C(Nc1ccccc1)N[C@]1(CCO)CC[C@H]2CCCCC[C@H]21 | 7.7 |
| O=C(NC1CCCCC1)N[C@H]1CCCC[C@H]1Oc1ccccc1 | 0.0 |

## C8H11NO3S (±0.6 kcal/mol)

| isomer | ΔH relative to the lowest isomer listed (kcal/mol) |
| --- | --- |
| C#CN1CC[C@H](S(C)(=O)=O)CC1=O | 69.5 |
| C#C[C@H]1CCN(S(C)(=O)=O)C(=O)C1 | 61.9 |
| C=C/C=C(\NC(C)=O)C(=O)[S@](C)=O | 57.5 |
| CS(=O)(=O)COc1cccc(N)c1 | 39.4 |
| CS(=O)(=O)c1cccc(NCO)c1 | 34.2 |
| CS(=O)(=O)CNc1cccc(O)c1 | 32.5 |
| CS(=O)(=O)[C@H]1C[C@H](C#N)CCC1=O | 32.2 |
| CS[C@H]1C(=O)NC(=O)[C@@H]1CC(C)=O | 0.0 |

## C8H9BrO2S2 (±0.6 kcal/mol)

| isomer | ΔH relative to the lowest isomer listed (kcal/mol) |
| --- | --- |
| CSc1cccc(S(C)(=O)=O)c1Br | 4.8 |
| CS(=O)(=O)CSc1cccc(Br)c1 | 0.0 |

## C16H30O (±0.3 kcal/mol)

| isomer | ΔH relative to the lowest isomer listed (kcal/mol) |
| --- | --- |
| CC(C)(C)C[C@H]1CC[C@H]2CCCCCO[C@H]2C1 | 4.3 |
| CC(C)(C)C[C@H]1CC[C@H]2CCCCCO[C@@H]2C1 | 1.7 |
| CC(C)(C)C[C@H]1CC[C@@H]2CCCCCO[C@@H]2C1 | 1.5 |
| CC(C)(C)C[C@H]1CC[C@@H]2CCCCCO[C@H]2C1 | 0.0 |

## C10H11N3O4 (±0.7 kcal/mol)

| isomer | ΔH relative to the lowest isomer listed (kcal/mol) |
| --- | --- |
| CC(=O)CNC(=O)Nc1ccc([N+](=O)[O-])cc1 | 6.7 |
| CC(=O)Nc1cccc(C(=O)NC[N+](=O)[O-])c1 | 0.4 |
| CC(=O)N[C@H](NC(=O)c1ccccc1)[N+](=O)[O-] | 0.4 |
| CC(=O)NCC(=O)Nc1cccc([N+](=O)[O-])c1 | 0.1 |
| CC(=O)NCNC(=O)c1cccc([N+](=O)[O-])c1 | 0.0 |